## Computed enthalpies of homolysis (isolated molecules, 298.15 K, some bonds left out, machine-learned potential, ±0.6 kcal/mol)

### CC(=O)OCNC(=O)C(N)F

bond,radicals formed,enthalpy of homolysis (kcal/mol)
C-C,[CH3] + NC(F)C(=O)NCO[C]=O,95.3
C-O,C[C]=O + NC(F)C(=O)NC[O],100.5
C-O,CC([O])=O + [CH2]NC(=O)C(N)F,85.1
C-N,[CH2]OC(C)=O + [NH]C(=O)C(N)F,100.1
C-N,CC(=O)OC[NH] + NC(F)[C]=O,100.2
C-C,CC(=O)OCN[C]=O + N[CH]F,85.7
C-N,CC(=O)OCNC(=O)[CH]F + [NH2],87.7
C-F,CC(=O)OCNC(=O)[CH]N + [F],102.4
C-H,[CH2]C(=O)OCNC(=O)C(N)F + [H],98.5
C-H,CC(=O)O[CH]NC(=O)C(N)F + [H],98.5
N-H,CC(=O)OC[N]C(=O)C(N)F + [H],111.7
C-H,CC(=O)OCNC(=O)[C](N)F + [H],87.2
N-H,CC(=O)OCNC(=O)C([NH])F + [H],104.4

### CC(=O)OCNC(=O)C(N)N

bond,radicals formed,enthalpy of homolysis (kcal/mol)
C-C,[CH3] + NC(N)C(=O)NCO[C]=O,94.7
C-O,C[C]=O + NC(N)C(=O)NC[O],100.3
C-O,CC([O])=O + [CH2]NC(=O)C(N)N,84.8
C-N,[CH2]OC(C)=O + [NH]C(=O)C(N)N,102.1
C-N,CC(=O)OC[NH] + NC(N)[C]=O,101.4
C-C,CC(=O)OCN[C]=O + N[CH]N,83.5
C-N,CC(=O)OCNC(=O)[CH]N + [NH2],76.4
C-H,[CH2]C(=O)OCNC(=O)C(N)N + [H],99.6
C-H,CC(=O)O[CH]NC(=O)C(N)N + [H],99.4
N-H,CC(=O)OC[N]C(=O)C(N)N + [H],113.5
C-H,CC(=O)OCNC(=O)[C](N)N + [H],80.6
N-H,CC(=O)OCNC(=O)C([NH])N + [H],100.7

### CC(=O)OCNC(=O)C(N)N(C)C

bond,radicals formed,enthalpy of homolysis (kcal/mol)
C-C,[CH3] + CN(C)C(N)C(=O)NCO[C]=O,94.7
C-O,C[C]=O + CN(C)C(N)C(=O)NC[O],100.1
C-O,CC([O])=O + [CH2]NC(=O)C(N)N(C)C,84.9
C-N,[CH2]OC(C)=O + CN(C)C(N)C([NH])=O,101.6
C-N,CC(=O)OC[NH] + CN(C)C(N)[C]=O,101.8
C-C,CC(=O)OCN[C]=O + CN(C)[CH]N,83.4
C-N,CC(=O)OCNC(=O)[CH]N(C)C + [NH2],78.2
C-N,CC(=O)OCNC(=O)[CH]N + C[N]C,69.1
C-N,C[N]C(N)C(=O)NCOC(C)=O + [CH3],80.3
C-H,[CH2]C(=O)OCNC(=O)C(N)N(C)C + [H],100.0
C-H,CC(=O)O[CH]NC(=O)C(N)N(C)C + [H],98.0
N-H,CC(=O)OC[N]C(=O)C(N)N(C)C + [H],113.1
C-H,CC(=O)OCNC(=O)[C](N)N(C)C + [H],82.2
N-H,CC(=O)OCNC(=O)C([NH])N(C)C + [H],100.7
C-H,[CH2]N(C)C(N)C(=O)NCOC(C)=O + [H],94.7

### CC(=O)OCNC(=O)C(N)OC(F)(F)F

bond,radicals formed,enthalpy of homolysis (kcal/mol)
C-C,[CH3] + NC(OC(F)(F)F)C(=O)NCO[C]=O,95.3
C-O,C[C]=O + NC(OC(F)(F)F)C(=O)NC[O],100.8
C-O,CC([O])=O + [CH2]NC(=O)C(N)OC(F)(F)F,85.3
C-N,[CH2]OC(C)=O + [NH]C(=O)C(N)OC(F)(F)F,101.9
C-N,CC(=O)OC[NH] + NC([C]=O)OC(F)(F)F,101.4
C-C,CC(=O)OCN[C]=O + N[CH]OC(F)(F)F,84.3
C-N,CC(=O)OCNC(=O)[CH]OC(F)(F)F + [NH2],84.4
C-O,CC(=O)OCNC(=O)[CH]N + [O]C(F)(F)F,85.8
C-O,CC(=O)OCNC(=O)C(N)[O] + F[C](F)F,101.1
C-F,CC(=O)OCNC(=O)C(N)O[C](F)F + [F],127.9
C-H,[CH2]C(=O)OCNC(=O)C(N)OC(F)(F)F + [H],98.6
C-H,CC(=O)O[CH]NC(=O)C(N)OC(F)(F)F + [H],98.6
N-H,CC(=O)OC[N]C(=O)C(N)OC(F)(F)F + [H],113.2
C-H,CC(=O)OCNC(=O)[C](N)OC(F)(F)F + [H],88.0
N-H,CC(=O)OCNC(=O)C([NH])OC(F)(F)F + [H],102.6

### CC(=O)OCNC(=O)C(N)S

bond,radicals formed,enthalpy of homolysis (kcal/mol)
C-C,[CH3] + NC(S)C(=O)NCO[C]=O,95.1
C-O,C[C]=O + NC(S)C(=O)NC[O],100.5
C-O,CC([O])=O + [CH2]NC(=O)C(N)S,85.0
C-N,[CH2]OC(C)=O + [NH]C(=O)C(N)S,101.6
C-N,CC(=O)OC[NH] + NC(S)[C]=O,101.1
C-C,CC(=O)OCN[C]=O + N[CH]S,79.3
C-N,CC(=O)OCNC(=O)[CH]S + [NH2],73.1
C-S,CC(=O)OCNC(=O)[CH]N + [SH],60.9
C-H,[CH2]C(=O)OCNC(=O)C(N)S + [H],98.5
C-H,CC(=O)O[CH]NC(=O)C(N)S + [H],98.1
N-H,CC(=O)OC[N]C(=O)C(N)S + [H],111.3
C-H,CC(=O)OCNC(=O)[C](N)S + [H],82.3
N-H,CC(=O)OCNC(=O)C([NH])S + [H],101.1
S-H,CC(=O)OCNC(=O)C(N)[S] + [H],88.4

### CC(=O)OCNC(=O)C(N)S(C)(=O)=O

bond,radicals formed,enthalpy of homolysis (kcal/mol)
C-C,[CH3] + CS(=O)(=O)C(N)C(=O)NCO[C]=O,94.6
C-O,C[C]=O + CS(=O)(=O)C(N)C(=O)NC[O],99.7
C-O,CC([O])=O + [CH2]NC(=O)C(N)S(C)(=O)=O,83.7
C-N,[CH2]OC(C)=O + CS(=O)(=O)C(N)C([NH])=O,100.3
C-N,CC(=O)OC[NH] + CS(=O)(=O)C(N)[C]=O,102.6
C-C,CC(=O)OCN[C]=O + CS(=O)(=O)[CH]N,77.9
C-N,CC(=O)OCNC(=O)[CH]S(C)(=O)=O + [NH2],87.5
C-S,CC(=O)OCNC(=O)[CH]N + C[S](=O)=O,56.8
C-S,CC(=O)OCNC(=O)C(N)[S](=O)=O + [CH3],69.8
C-H,[CH2]C(=O)OCNC(=O)C(N)S(C)(=O)=O + [H],98.8
C-H,CC(=O)O[CH]NC(=O)C(N)S(C)(=O)=O + [H],97.1
N-H,CC(=O)OC[N]C(=O)C(N)S(C)(=O)=O + [H],113.0
C-H,CC(=O)OCNC(=O)[C](N)S(C)(=O)=O + [H],79.8
N-H,CC(=O)OCNC(=O)C([NH])S(C)(=O)=O + [H],101.4
C-H,[CH2]S(=O)(=O)C(N)C(=O)NCOC(C)=O + [H],105.0

### CC(=O)OCNC(=O)C(N)[N+](=O)[O-]

bond,radicals formed,enthalpy of homolysis (kcal/mol)
C-C,[CH3] + NC(C(=O)NCO[C]=O)[N+](=O)[O-],96.4
C-O,C[C]=O + NC(C(=O)NC[O])[N+](=O)[O-],101.5
C-O,CC([O])=O + [CH2]NC(=O)C(N)[N+](=O)[O-],85.8
C-N,[CH2]OC(C)=O + [NH]C(=O)C(N)[N+](=O)[O-],102.1
C-N,CC(=O)OC[NH] + NC([C]=O)[N+](=O)[O-],103.7
C-C,CC(=O)OCN[C]=O + N[CH][N+](=O)[O-],71.7
C-N,CC(=O)OCNC(=O)[CH][N+](=O)[O-] + [NH2],88.5
C-H,[CH2]C(=O)OCNC(=O)C(N)[N+](=O)[O-] + [H],98.7
C-H,CC(=O)O[CH]NC(=O)C(N)[N+](=O)[O-] + [H],99.1
N-H,CC(=O)OC[N]C(=O)C(N)[N+](=O)[O-] + [H],113.2
C-H,CC(=O)OCNC(=O)[C](N)[N+](=O)[O-] + [H],76.9
N-H,CC(=O)OCNC(=O)C([NH])[N+](=O)[O-] + [H],105.3
C-N,CC(=O)OCNC(=O)[CH]N + O=[N+][O-],48.0

### CC(=O)OCNC(=O)C(N)c1ccccc1

bond,radicals formed,enthalpy of homolysis (kcal/mol)
C-C,[CH3] + NC(C(=O)NCO[C]=O)c1ccccc1,95.2
C-O,C[C]=O + NC(C(=O)NC[O])c1ccccc1,101.6
C-O,CC([O])=O + [CH2]NC(=O)C(N)c1ccccc1,86.3
C-N,[CH2]OC(C)=O + [NH]C(=O)C(N)c1ccccc1,101.5
C-N,CC(=O)OC[NH] + NC([C]=O)c1ccccc1,102.0
C-C,CC(=O)OCN[C]=O + N[CH]c1ccccc1,71.8
C-N,CC(=O)OCNC(=O)[CH]c1ccccc1 + [NH2],73.4
C-C,CC(=O)OCNC(=O)[CH]N + [c]1ccccc1,89.3
C-H,[CH2]C(=O)OCNC(=O)C(N)c1ccccc1 + [H],98.8
C-H,CC(=O)O[CH]NC(=O)C(N)c1ccccc1 + [H],99.2
N-H,CC(=O)OC[N]C(=O)C(N)c1ccccc1 + [H],114.0
C-H,CC(=O)OCNC(=O)[C](N)c1ccccc1 + [H],76.7
C-H,CC(=O)OCNC(=O)C(N)c1[c]cccc1 + [H],113.2
C-H,CC(=O)OCNC(=O)C(N)c1c[c]ccc1 + [H],112.6
C-H,CC(=O)OCNC(=O)C(N)c1cc[c]cc1 + [H],112.8